# Electron affinities of radicals (computed, isolated molecules, 298.15 K, ±0.5 kcal/mol)

{"radical": "COC(=O)[CH]OC(=S)CCl", "anion": "COC(=O)[CH-]OC(=S)CCl", "electron_affinity_kcal_per_mol": 54.9}
{"radical": "CN(C)C(Oc1cnnc([NH])n1)N(C=O)Cc1nnc[nH]1", "anion": "CN(C)C(Oc1cnnc([NH-])n1)N(C=O)Cc1nnc[nH]1", "electron_affinity_kcal_per_mol": 81.5}
{"radical": "CN(C)C(Oc1cnnc(N)n1)N(C=O)CC1=NN=C[N]1", "anion": "CN(C)C(Oc1cnnc(N)n1)N(C=O)Cc1nnc[n-]1", "electron_affinity_kcal_per_mol": 93.6}
{"radical": "[O]C(=O)C(NB(O)O)C(F)F", "anion": "O=C([O-])C(NB(O)O)C(F)F", "electron_affinity_kcal_per_mol": 102.3}
{"radical": "O=C(O)[C](NB(O)O)C(F)F", "anion": "O=C(O)[C-](NB(O)O)C(F)F", "electron_affinity_kcal_per_mol": 51.9}
{"radical": "O=C(O)C([N]B(O)O)C(F)F", "anion": "O=C(O)C([N-]B(O)O)C(F)F", "electron_affinity_kcal_per_mol": 64.7}
{"radical": "[O]B(O)NC(C(=O)O)C(F)F", "anion": "O=C(O)C(NB([O-])O)C(F)F", "electron_affinity_kcal_per_mol": 85.4}
{"radical": "Cc1cccc2ccc(C[NH])cc12", "anion": "Cc1cccc2ccc(C[NH-])cc12", "electron_affinity_kcal_per_mol": 27.2}
{"radical": "[C]#Cc1ccc2c(C3CC3)c[nH]c2c1", "anion": "[C-]#Cc1ccc2c(C3CC3)c[nH]c2c1", "electron_affinity_kcal_per_mol": 67.9}
{"radical": "C#Cc1ccc2c(c1)[N]C=C2C1CC1", "anion": "C#Cc1ccc2c(C3CC3)c[n-]c2c1", "electron_affinity_kcal_per_mol": 58.0}
{"radical": "[C]#CCC(N)=O", "anion": "[C-]#CCC(N)=O", "electron_affinity_kcal_per_mol": 79.8}
{"radical": "C#C[CH]C(N)=O", "anion": "C#C[CH-]C(N)=O", "electron_affinity_kcal_per_mol": 44.7}
{"radical": "C#CCC([NH])=O", "anion": "C#CCC([NH-])=O", "electron_affinity_kcal_per_mol": 69.5}
{"radical": "[NH]c1ccc(CC(N)(O)[SiH3])cc1", "anion": "[NH-]c1ccc(CC(N)(O)[SiH3])cc1", "electron_affinity_kcal_per_mol": 45.8}
{"radical": "[NH]C(O)([SiH3])Cc1ccc(N)cc1", "anion": "[NH-]C(O)([SiH3])Cc1ccc(N)cc1", "electron_affinity_kcal_per_mol": 40.1}
{"radical": "Cc1ccc([C](C(=O)O)C(=O)O)cc1", "anion": "Cc1ccc([C-](C(=O)O)C(=O)O)cc1", "electron_affinity_kcal_per_mol": 70.5}
{"radical": "Cc1ccc(C(C([O])=O)C(=O)O)cc1", "anion": "Cc1ccc(C(C(=O)[O-])C(=O)O)cc1", "electron_affinity_kcal_per_mol": 105.7}